Bond strengths of COOC=CCCl, calculated (isolated molecules, 298.15 K, some bonds left out, from a machine-learned potential, ±0.4 kcal/mol)

{"bond": "C-O", "radicals_formed": "methyl radical ([CH3]) + [O]OC=CCCl", "bond_dissociation_enthalpy_kcal_per_mol": 69.8}
{"bond": "O-O", "radicals_formed": "methoxy radical (C[O]) + [O]C=CCCl", "bond_dissociation_enthalpy_kcal_per_mol": 15.0}
{"bond": "C-O", "radicals_formed": "CO[O] + [CH]=CCCl", "bond_dissociation_enthalpy_kcal_per_mol": 82.4}
{"bond": "C-C", "radicals_formed": "[CH]=COOC + [CH2]Cl", "bond_dissociation_enthalpy_kcal_per_mol": 101.9}
{"bond": "C-Cl", "radicals_formed": "[CH2]C=COOC + chlorine atom ([Cl])", "bond_dissociation_enthalpy_kcal_per_mol": 69.3}
{"bond": "C-H", "radicals_formed": "COOC=[C]CCl + hydrogen atom ([H])", "bond_dissociation_enthalpy_kcal_per_mol": 112.3}
{"bond": "C-H", "radicals_formed": "COOC=C[CH]Cl + hydrogen atom ([H])", "bond_dissociation_enthalpy_kcal_per_mol": 84.7}